Calculated effects of one substituent (gas phase, 298.15 K, ±1.9 kJ/mol)

Bond dissociation enthalpy:

substituent	molecule	product	bond dissociation enthalpy (kJ/mol)
methyl	CC(C)(C)CF	[CH2]C(C)(C)CF + [H]	429
cyano	CC(C)(C#N)CF	[CH2]C(C)(C#N)CF + [H]	434
phenyl	CC(C)(CF)c1ccccc1	[CH2]C(C)(CF)c1ccccc1 + [H]	427
methylthio	CSC(C)(C)CF	[CH2]C(C)(CF)SC + [H]	423
cyclopropyl	CC(C)(CF)C1CC1	[CH2]C(C)(CF)C1CC1 + [H]	428
hydroxy	CC(C)(O)CF	[CH2]C(C)(O)CF + [H]	431
bromo	CC(C)(Br)CF	[CH2]C(C)(Br)CF + [H]	420
methoxycarbonyl	COC(=O)C(C)(C)CF	[CH2]C(C)(CF)C(=O)OC + [H]	430
benzyl	CC(C)(CF)Cc1ccccc1	[CH2]C(C)(CF)Cc1ccccc1 + [H]	429
methoxy	COC(C)(C)CF	[CH2]C(C)(CF)OC + [H]	429
carboxy	CC(C)(CF)C(=O)O	[CH2]C(C)(CF)C(=O)O + [H]	430
acetamido	CC(=O)NC(C)(C)CF	[CH2]C(C)(CF)NC(C)=O + [H]	431

Deprotonation enthalpy:

substituent	molecule	product	deprotonation enthalpy (kJ/mol)
phenyl	CC(Cc1ccccc1)OC(=O)CC(F)(F)F	CC(Cc1ccccc1)OC(=O)[CH-]C(F)(F)F	1457
allyl	C=CCCC(C)OC(=O)CC(F)(F)F	C=CCCC(C)OC(=O)[CH-]C(F)(F)F	1467
H	CC(C)OC(=O)CC(F)(F)F	CC(C)OC(=O)[CH-]C(F)(F)F	1470
bromo	CC(CBr)OC(=O)CC(F)(F)F	CC(CBr)OC(=O)[CH-]C(F)(F)F	1450
phenoxy	CC(COc1ccccc1)OC(=O)CC(F)(F)F	CC(COc1ccccc1)OC(=O)[CH-]C(F)(F)F	1441
dimethylphosphino	CC(CP(C)C)OC(=O)CC(F)(F)F	CC(CP(C)C)OC(=O)[CH-]C(F)(F)F	1457
cyclopropyl	CC(CC1CC1)OC(=O)CC(F)(F)F	CC(CC1CC1)OC(=O)[CH-]C(F)(F)F	1468
acetoxy	CC(=O)OCC(C)OC(=O)CC(F)(F)F	CC(=O)OCC(C)OC(=O)[CH-]C(F)(F)F	1451
chloromethyl	CC(CCCl)OC(=O)CC(F)(F)F	CC(CCCl)OC(=O)[CH-]C(F)(F)F	1451

Proton affinity:

substituent	molecule	product	proton affinity (kJ/mol)
allyl	C=CCC(=O)C(C)=O	C=CCC(=O)C(C)=[OH+]	799
tert-butyl	CC(=O)C(=O)C(C)(C)C	CC(=[OH+])C(=O)C(C)(C)C	805
formyl	CC(=O)C(=O)C=O	CC(=[OH+])C(=O)C=O	782
benzyl	CC(=O)C(=O)Cc1ccccc1	CC(=[OH+])C(=O)Cc1ccccc1	814
methoxy	COC(=O)C(C)=O	COC(=O)C(C)=[OH+]	801
trifluoromethoxy	CC(=O)C(=O)OC(F)(F)F	CC(=[OH+])C(=O)OC(F)(F)F	750
4-chlorophenyl	CC(=O)C(=O)c1ccc(Cl)cc1	CC(=[OH+])C(=O)c1ccc(Cl)cc1	808
H	CC(=O)C=O	CC(=[OH+])C=O	762
propargyl	C#CCC(=O)C(C)=O	C#CCC(=O)C(C)=[OH+]	788
carboxy	CC(=O)C(=O)C(=O)O	CC(=[OH+])C(=O)C(=O)O	794